Computed geometry (gas phase, Å, at the energy minimum):

**C[C@]12CCSC[C@]13[C@H](C2)NCC[C@@H]3C(=O)[C@@H]1CCCCN1, C17H28N2OS**

Rotational constants (GHz): 0.448, 0.241, 0.199

49
C17H28N2OS
H 4.283 0.493 1.044
H 3.619 -0.010 -1.363
C -0.049 2.110 -1.298
H 0.345 -1.291 1.256
C -4.545 -1.289 -0.053
H -2.435 -0.790 1.560
H -0.842 -1.707 -0.633
C 1.801 0.600 -0.347
C -2.547 -0.622 -1.397
H 2.808 -2.862 0.435
H 0.194 0.015 -1.622
H -4.516 0.261 -1.576
C 0.286 0.699 -0.778
H 1.126 -3.215 0.089
C 1.857 -2.411 0.162
H 2.507 1.513 2.561
C -3.862 -0.136 -0.802
H -2.723 -1.506 -2.012
H -3.245 -3.025 -0.138
H 1.694 -1.826 2.213
H 0.034 4.175 -0.729
N 1.755 3.178 -0.153
H -5.181 -1.855 -0.737
C -1.575 -0.994 -0.245
H 4.022 -1.146 0.477
H -0.241 3.063 0.619
H 3.356 1.991 0.261
C -3.494 -2.228 0.565
H -3.653 0.684 -0.112
S 1.992 -1.821 -1.574
O -1.176 0.896 1.141
C 3.658 -0.387 1.166
H -5.195 -0.889 0.727
H -2.099 0.126 -2.052
H -1.112 2.158 -1.544
C 2.540 -0.070 -1.488
H 0.836 1.428 1.933
H -3.889 -2.714 1.456
C 1.886 1.270 1.699
C -0.818 0.258 0.170
C 0.311 3.205 -0.316
H 3.816 -0.758 2.180
C 1.425 -1.400 1.242
C 2.273 1.922 0.329
N -2.251 -1.552 0.916
H 0.512 2.285 -2.219
H 2.285 0.337 -2.468
H 2.071 3.930 0.445
C 2.154 -0.091 1.011

**O=CCNC(=O)COc1ccccc1, C10H11NO3**

Rotational constants (GHz): 0.963, 0.457, 0.383

25
C10H11NO3
C -0.024 0.718 -1.323
H -0.405 -1.534 2.728
H -1.853 0.613 -0.174
C 0.009 3.411 -0.620
C 1.030 2.877 -1.404
H 0.020 4.456 -0.349
H -1.814 2.985 0.423
C -1.027 -1.431 -1.382
H -0.013 -3.171 2.267
C 0.263 -2.127 2.095
C -1.019 2.586 -0.191
O 2.552 -1.495 1.847
H 0.945 -1.380 0.249
H -0.916 -2.325 -1.993
C -1.043 -1.860 0.077
O 0.057 -0.592 -1.720
H 1.866 -2.171 3.613
C 1.017 1.537 -1.756
H -1.987 -0.972 -1.613
H 1.798 1.106 -2.365
H 1.839 3.507 -1.746
C 1.674 -1.916 2.560
C -1.046 1.234 -0.533
O -2.061 -2.286 0.597
N 0.140 -1.770 0.714

**OCC1C=CC=C1, C6H8O**

Rotational constants (GHz): 6.299, 1.964, 1.613

15
C6H8O
H 1.834 2.268 0.035
H -0.195 -0.928 -1.443
C 0.192 1.022 -0.631
H -2.548 0.743 -0.451
H 1.162 -1.969 0.631
C -0.127 -0.437 -0.467
C -1.444 -0.680 0.271
H -1.598 -1.750 0.404
C 1.891 0.074 0.579
C 1.048 -0.942 0.318
H 2.815 0.010 1.133
O -2.570 -0.216 -0.451
H -0.426 1.720 -1.174
H -1.391 -0.218 1.261
C 1.357 1.302 -0.016

**F[C@H]1[C@H]2CCCC[C@H]2N(CCCc2nn[nH]n2)CCC[C@@H]1Cl, C15H25ClFN5**

Rotational constants (GHz): 0.544, 0.134, 0.117

47
C15H25ClFN5
H 0.239 2.041 -3.823
H -2.186 -0.027 0.530
H -3.376 -4.743 2.026
C 1.392 0.565 -2.785
H 2.219 -0.912 -1.487
H -1.925 2.583 2.079
F 1.238 4.279 -0.153
N -0.757 -3.282 2.582
H -1.345 3.576 -0.111
H 0.107 -1.982 -1.334
H -0.792 -1.613 0.112
H 1.336 -1.914 1.465
N -1.606 -4.593 0.998
C -1.220 2.503 0.047
H 2.331 0.821 -3.281
C -1.898 0.538 1.420
C 0.544 0.726 0.654
H 0.458 2.708 1.324
C 1.697 0.042 -1.387
H 2.174 -2.355 -0.009
H 0.930 -0.233 -3.372
N 0.504 -0.119 -0.547
C 0.249 2.218 0.366
H 0.571 -4.256 -0.349
C -0.544 -3.901 1.394
H -0.502 1.423 -2.358
C 0.729 -3.798 0.628
C 0.196 -1.530 -0.342
C -0.432 0.285 1.754
H -3.176 2.207 0.904
H -2.521 0.182 2.242
H 2.236 2.578 -0.420
C 1.197 -2.351 0.476
H -0.276 -0.756 2.028
Cl 2.327 3.695 -2.902
H 2.409 0.704 -0.892
H 1.493 -4.383 1.141
C 1.220 2.941 -0.571
C 0.890 3.003 -2.061
H -1.515 2.000 -0.874
H -0.179 0.868 2.644
H 1.556 0.687 1.093
N -2.445 -4.364 1.997
H 0.118 3.762 -2.169
C -2.133 2.020 1.165
C 0.442 1.747 -2.792
N -1.974 -3.589 2.950